Computed conformers (gas phase, atoms numbered as in the SMILES, hydrogens last, ±0.1 kcal/mol):

CC(=O)N[C@H]1CCCC[C@H]1C1CC1

conformer	shape	energy above the lowest (kcal/mol)
1	C1-C2-N4-C5 -177°; C2-N4-C5-C6 82°; C9-C10-C11-C12 -146°; N4 on C5 equatorial; C11 on C10 axial	0.00
2	C1-C2-N4-C5 171°; C2-N4-C5-C6 159°; C9-C10-C11-C12 -78°; N4 on C5 equatorial; C11 on C10 axial	0.31
3	C1-C2-N4-C5 -177°; C2-N4-C5-C6 83°; C9-C10-C11-C12 -155°; N4 on C5 axial; C11 on C10 equatorial	0.61
4	C1-C2-N4-C5 179°; C2-N4-C5-C6 85°; C9-C10-C11-C12 -84°; N4 on C5 axial; C11 on C10 equatorial	0.61
5	C1-C2-N4-C5 178°; C2-N4-C5-C6 132°; C9-C10-C11-C12 -155°; N4 on C5 axial; C11 on C10 equatorial	0.62

CC(=O)N[C@H]1CCCC[C@@H]1C1CC1

conformer	shape	energy above the lowest (kcal/mol)
1	C1-C2-N4-C5 173°; C2-N4-C5-C6 141°; C9-C10-C11-C12 76°; N4 on C5 equatorial; C11 on C10 equatorial	0.00
2	C1-C2-N4-C5 178°; C2-N4-C5-C6 160°; C9-C10-C11-C12 155°; N4 on C5 axial; C11 on C10 axial	1.39
3	C1-C2-N4-C5 -174°; C2-N4-C5-C6 83°; C9-C10-C11-C12 -52°; N4 on C5 equatorial; C11 on C10 equatorial	2.31
4	C1-C2-N4-C5 -180°; C2-N4-C5-C6 -65°; C9-C10-C11-C12 -51°; N4 on C5 equatorial; C11 on C10 equatorial	3.10
5	C1-C2-N4-C5 6°; C2-N4-C5-C6 93°; C9-C10-C11-C12 146°; N4 on C5 equatorial; C11 on C10 equatorial	3.21